**Proton affinities of CC(=O)CCCCC=O (calculated, gas phase, 298.15 K, from a machine-learned potential, ±0.02 eV)**

ion formed,atom,proton affinity (eV)
CC(=[OH+])CCCCC=O,O,9.358